# Bonds broken and formed, calculated (isolated molecules, 298.15 K, bond dissociation enthalpies in kcal/mol, ±0.5 kcal/mol)

CCC=NCC(C)(C)C + hydrogen bromide, Br → bromoethane, CCBr + C=NCC(C)(C)C; broken C-C in CCC=NCC(C)(C)C 89.8, Br-H in hydrogen bromide, Br 87.2; formed C-Br in bromoethane, CCBr 70.9, C-H in C=NCC(C)(C)C 96.8; ΔH 177.0 - 167.7 = 9.3 kcal/mol

C#CCCC(=S)OC + hydrogen chloride, Cl → COC(=S)CCl + propyne, C#CC; broken C-C in C#CCCC(=S)OC 67.7, Cl-H in hydrogen chloride, Cl 103.0; formed C-Cl in COC(=S)CCl 70.3, C-H in propyne, C#CC 91.5; ΔH 170.7 - 161.8 = 8.9 kcal/mol